**Geometry (computed, isolated molecules, Å, at the energy minimum)**

18
C4H9BrN2O2
C 0.399 -1.624 1.056
H -1.747 1.044 0.431
Br 0.551 -1.451 2.994
N 0.699 0.283 -2.110
H -0.875 -1.107 -0.548
H -0.700 0.828 1.816
N 0.225 1.373 -1.417
H 0.325 -2.689 0.870
O 0.194 0.086 -3.203
C -0.809 -0.883 0.521
H 1.312 0.987 0.286
C -0.789 0.625 0.747
O 1.608 -0.358 -1.610
H 0.314 2.425 0.331
H 1.333 -1.254 0.650
C 0.330 1.377 0.036
H -1.709 -1.295 0.978
H -0.661 1.631 -1.829
SMILES: O=[N+]([O-])NCCCCBr

24
C6H13NO4
O -2.172 1.315 -1.391
H 3.527 -1.048 0.112
C 3.123 -1.470 1.036
O -0.628 -0.148 -2.104
H -2.241 1.323 -3.467
H 1.238 -0.550 -0.522
H -2.374 0.051 0.639
O -0.640 -0.715 2.243
C -0.283 -0.182 0.971
H -1.000 2.360 -2.744
H 0.929 1.348 1.491
C -1.374 0.249 -1.243
C 0.919 -0.949 0.442
H -1.703 -1.451 -0.014
H -2.722 2.818 -2.615
H -0.662 1.732 1.503
H 2.941 -2.537 0.886
O 1.938 -0.805 1.415
N 0.053 1.221 1.002
C -2.018 1.994 -2.642
H 0.654 -2.005 0.326
H 0.185 -0.830 2.727
H 3.841 -1.336 1.839
C -1.528 -0.384 0.112
SMILES: COC[C@](N)(O)CC(=O)OC

41
C16H18FN3O3
H 1.554 -0.973 -1.119
H 2.779 -0.483 1.176
N 3.427 0.472 -2.326
C -4.237 -2.150 -0.800
H -0.767 1.361 -3.868
H 0.730 1.764 1.782
H -4.462 -1.822 -1.814
C 1.037 2.499 1.039
H -4.973 -1.722 -0.123
C -0.394 -1.212 0.811
C -1.252 -2.295 2.802
C 1.836 -0.063 -0.574
N 0.424 0.751 -2.307
C -0.443 1.598 -2.864
O 2.440 2.660 1.014
C 0.988 -1.381 2.789
H -4.318 -3.234 -0.759
H -2.748 -0.624 -0.461
H -2.099 -2.153 -1.079
C 0.863 1.002 -1.066
H 0.625 3.463 1.324
H -0.531 -0.896 -0.210
H -2.063 -2.805 3.299
H 4.331 0.736 -2.671
C -1.420 -1.874 1.485
C -0.442 2.956 -0.943
H 1.922 -1.183 3.297
C 0.817 -0.965 1.468
F -0.883 4.041 -0.299
H 0.093 -2.368 4.460
C 0.481 2.126 -0.318
H 2.842 1.788 1.080
O 4.184 0.300 -0.196
H 2.622 0.485 -2.929
C -0.928 2.718 -2.214
O -2.624 -2.154 0.919
C 3.274 0.269 -1.006
C -2.846 -1.713 -0.413
N 1.850 -0.264 0.844
H -1.642 3.389 -2.668
C -0.045 -2.044 3.438
SMILES: CCOc1cccc(N[C@H](C(N)=O)c2nccc(F)c2CO)c1

22
C7H12O3
H 1.106 -0.571 2.351
O 2.362 -0.866 0.741
O -0.713 -0.121 -1.117
C 3.514 -0.578 1.498
O -0.419 0.912 0.858
C -0.364 -0.081 0.177
C 1.298 -1.300 1.557
C -2.573 1.423 -1.335
H 3.322 0.224 2.217
H 0.281 -2.092 -0.165
H -4.547 1.759 -1.994
H 1.542 -2.263 2.019
H -0.747 -1.854 1.253
C -3.525 1.530 -2.259
C 0.078 -1.434 0.676
H 3.862 -1.462 2.042
C -1.149 1.137 -1.676
H -0.491 1.920 -1.306
H 4.286 -0.260 0.804
H -1.023 1.020 -2.749
H -2.799 1.559 -0.285
H -3.302 1.397 -3.310
SMILES: C=CCOC(=O)CCOC

49
C16H25N5OS2
H 2.190 -4.369 -0.938
C -0.637 0.632 -2.624
H -1.020 2.236 4.902
H 1.491 2.323 3.164
C 4.008 -3.635 -2.716
C -0.569 1.792 1.092
H -2.846 -1.839 -2.902
N 0.689 -1.554 -0.951
H 0.049 3.628 4.857
H 0.693 0.894 -1.003
H -0.633 1.669 -2.962
O 0.218 -3.569 0.024
H -0.195 -1.656 1.435
H -2.129 0.147 -3.912
N -1.929 0.035 -2.927
H -1.638 -0.676 1.311
C 3.000 -2.909 -2.115
N 3.870 -1.293 -3.384
H -1.289 2.523 -0.812
H 1.431 1.679 4.795
C -0.356 0.599 -1.125
C 0.923 -2.848 -0.660
H -0.450 4.074 2.541
N 2.106 -3.399 -1.188
H -1.086 -1.916 -3.069
H -1.932 3.945 3.458
S 4.830 -2.594 -3.749
H 1.152 0.491 1.138
H -2.208 1.174 -0.190
H 1.364 -1.088 -1.540
C -1.093 3.363 3.071
C -1.194 1.564 -0.299
H 0.209 2.553 0.978
C -0.591 -0.736 1.008
H 0.181 0.112 -3.150
H -2.644 -1.007 -0.621
H -2.369 2.873 1.440
H -2.150 1.539 2.554
C 0.139 0.490 1.544
C -0.333 2.794 4.262
H 4.255 -4.673 -2.583
C -0.511 -0.820 -0.531
C -1.780 -1.498 -1.071
H -1.780 -2.539 -0.751
C 0.829 1.876 3.908
S 0.305 0.244 3.331
C -1.912 -1.381 -2.577
N 2.962 -1.606 -2.514
C -1.625 2.355 2.050
SMILES: O=C(Nc1csnn1)N[C@]12CCNC[C@H]1C[C@H]1CCCCS[C@H]1C2